Reaction enthalpies from bond strengths (calculated, isolated molecules, 298.15 K, bond dissociation enthalpies in kJ/mol, ±2 kJ/mol)

CC(=O)OCOC(=O)C(O)C=O + chlorine (ClCl) → O=CC(O)C(=O)OCCl + CC(=O)OCl: ΔH 80.1 kJ/mol
  broken: C-O in CC(=O)OCOC(=O)C(O)C=O 379.3, Cl-Cl in chlorine (ClCl) 242.0
  formed: C-Cl in O=CC(O)C(=O)OCCl 344.5, O-Cl in CC(=O)OCl 196.7